Electron affinities of radicals, computed (isolated molecules, 298.15 K, ±0.5 kcal/mol)

radical: anion; electron affinity (kcal/mol)
- [CH2]C(=O)c1ncc(NC(C)=O)cn1: [CH2-]C(=O)c1ncc(NC(C)=O)cn1; 48.3
- [CH2]C(=O)Nc1cnc(C(C)(C)C)nc1: [CH2-]C(=O)Nc1cnc(C(C)(C)C)nc1; 51.5
- [CH2]C(=O)Nc1cnc(Br)nc1: [CH2-]C(=O)Nc1cnc(Br)nc1; 57.0
- [CH2]C(=O)Nc1cnc(C(C)=O)nc1: [CH2-]C(=O)Nc1cnc(C(C)=O)nc1; 58.0
- [CH2]C(=O)Oc1cnc(C=C)nc1: C=Cc1ncc(OC([CH2-])=O)cn1; 58.9
- [CH2]C(=O)Nc1cnc(C#N)nc1: [CH2-]C(=O)Nc1cnc(C#N)nc1; 63.0
- [CH2]S(=O)(=O)c1cnc(C=C)nc1: C=Cc1ncc(S([CH2-])(=O)=O)cn1; 64.0
- C=Cc1ncc([S])cn1: C=Cc1ncc([S-])cn1; 66.2
- CC(=O)[N]c1cnc(C(C)(C)C)nc1: CC(=O)[N-]c1cnc(C(C)(C)C)nc1; 71.8
- CC(=O)[N]c1cnc(Br)nc1: CC(=O)[N-]c1cnc(Br)nc1; 79.2
- CC(=O)[N]c1cnc(C(C)=O)nc1: CC(=O)[N-]c1cnc(C(C)=O)nc1; 80.8
- CC(=O)[N]c1cnc(C#N)nc1: CC(=O)[N-]c1cnc(C#N)nc1; 86.4